## Computed conformers (gas phase, atoms numbered as in the SMILES, hydrogens last, machine-learned potential, ±0.4 kJ/mol)

### CC(C)(C)/C=C/C=C\C=C/Br

{"conformer": "1", "shape": "C1-C2-C5-C6 121°; C5-C6-C7-C8 180°; C7-C8-C9-C10 -180°", "delta_e_kj_per_mol": 0.0}
{"conformer": "2", "shape": "C1-C2-C5-C6 -121°; C5-C6-C7-C8 -42°; C7-C8-C9-C10 172°", "delta_e_kj_per_mol": 12.2}
{"conformer": "3", "shape": "C1-C2-C5-C6 -123°; C5-C6-C7-C8 175°; C7-C8-C9-C10 -56°", "delta_e_kj_per_mol": 14.7}

### CC(C)(C)/C=C/C=C\C=C\Br

{"conformer": "1", "shape": "C1-C2-C5-C6 121°; C5-C6-C7-C8 -180°; C7-C8-C9-C10 -180°", "delta_e_kj_per_mol": 0.0}
{"conformer": "2", "shape": "C1-C2-C5-C6 120°; C5-C6-C7-C8 42°; C7-C8-C9-C10 -174°", "delta_e_kj_per_mol": 12.2}
{"conformer": "3", "shape": "C1-C2-C5-C6 118°; C5-C6-C7-C8 45°; C7-C8-C9-C10 43°", "delta_e_kj_per_mol": 30.7}